## Computed heats of reaction (isolated molecules, 298.15 K, machine-learned potential, ±1.1 kcal/mol)

reaction	type	reaction enthalpy (kcal/mol)	Gibbs energy of reaction (kcal/mol)	log10 K
CN(C)c1ccnnc1C=NC1CCCc2cscc21 + nitric acid, O[N+](=O)[O-] → CN(C)c1ccnnc1C=NC1CCCc2c1csc2[N+](=O)[O-] + water, O	nitration of the aromatic ring with nitric acid	-28.5	-26.6	19.5
CN(C)c1ccnnc1C=NC1CCCc2cscc21 + chlorine, ClCl → CN(C)c1c(Cl)cnnc1C=NC1CCCc2cscc21 + hydrogen chloride, Cl	chlorination of the aromatic ring	-25.1	-24.4	17.9
CN(C)c1ccnnc1C=NC1CCCc2cscc21 + hydrogen, [H][H] → CN(C)c1ccnnc1CNC1CCCc2cscc21	hydrogenation of the C=N bond	-21.0	-11.5	8.5
CN(C)c1ccnnc1C=NC1CCCc2cscc21 + chlorine, ClCl → CN(CCl)c1ccnnc1C=NC1CCCc2cscc21 + hydrogen chloride, Cl	chlorination of a saturated carbon	-28.5	-27.5	20.1
CN(C)c1ccnnc1C=NC1CCCc2cscc21 + chlorine, ClCl → CN(C)c1ccnnc1C=NC1CCC(Cl)c2cscc21 + hydrogen chloride, Cl	chlorination of a saturated carbon	-30.9	-30.0	22.0
CN(C)c1ccnnc1C=NC1CCCc2cscc21 + methane, C → C=NC1CCCc2cscc21 + Cc1nnccc1N(C)C	exchange of groups with methane	7.9	4.8	-3.5
CN(C)c1ccnnc1C=NC1CCCc2cscc21 + chlorine, ClCl → CN(C)c1ccnnc1C=NC1CCCc2csc(Cl)c21 + hydrogen chloride, Cl	chlorination of the aromatic ring	-26.6	-25.9	19.0
CN(C)c1ccnnc1C=NC1CCCc2cscc21 + nitric acid, O[N+](=O)[O-] → CN(C)c1cc([N+](=O)[O-])nnc1C=NC1CCCc2cscc21 + water, O	nitration of the aromatic ring with nitric acid	-27.4	-25.7	18.8
CN(C)c1cn[nH]c1 + nitric acid, O[N+](=O)[O-] → CN(C)c1cn[nH]c1[N+](=O)[O-] + water, O	nitration of the aromatic ring with nitric acid	-27.0	-25.1	18.4
CN(C)c1cn[nH]c1 + chlorine, ClCl → CN(C)c1c[nH]nc1Cl + hydrogen chloride, Cl	chlorination of the aromatic ring	-27.6	-26.8	19.6
CN(C)c1cn[nH]c1 + chlorine, ClCl → CN(C)c1cn[nH]c1Cl + hydrogen chloride, Cl	chlorination of the aromatic ring	-25.7	-25.1	18.4
CN(C)c1cn[nH]c1 + chlorine, ClCl → CN(CCl)c1cn[nH]c1 + hydrogen chloride, Cl	chlorination of a saturated carbon	-33.8	-33.3	24.4
CN(C)c1cn[nH]c1 + nitric acid, O[N+](=O)[O-] → CN(C)c1c[nH]nc1[N+](=O)[O-] + water, O	nitration of the aromatic ring with nitric acid	-21.4	-20.1	14.7
CN(C)c1cn[nH]n1 + nitric acid, O[N+](=O)[O-] → CN(C)c1n[nH]nc1[N+](=O)[O-] + water, O	nitration of the aromatic ring with nitric acid	-22.4	-20.4	15.0
CN(C)c1cn[nH]n1 + chlorine, ClCl → CN(C)c1n[nH]nc1Cl + hydrogen chloride, Cl	chlorination of the aromatic ring	-25.4	-24.6	18.0
CN(C)c1cn[nH]n1 + chlorine, ClCl → CN(CCl)c1cn[nH]n1 + hydrogen chloride, Cl	chlorination of a saturated carbon	-32.7	-32.2	23.6
CN(C)c1cnc(CSc2cccc(S(C)(=O)=O)c2)cn1 + chlorine, ClCl → CN(C)c1cnc(CSc2cc(Cl)cc(S(C)(=O)=O)c2)cn1 + hydrogen chloride, Cl	chlorination of the aromatic ring	-25.9	-25.5	18.7
CN(C)c1cnc(CSc2cccc(S(C)(=O)=O)c2)cn1 + chlorine, ClCl → CN(C)c1cnc(CSc2cccc(S(C)(=O)=O)c2Cl)cn1 + hydrogen chloride, Cl	chlorination of the aromatic ring	-22.0	-21.3	15.6
CN(C)c1cnc(CSc2cccc(S(C)(=O)=O)c2)cn1 + nitric acid, O[N+](=O)[O-] → CN(C)c1ncc(CSc2cccc(S(C)(=O)=O)c2)nc1[N+](=O)[O-] + water, O	nitration of the aromatic ring with nitric acid	-24.4	-22.1	16.2
CN(C)c1cnc(CSc2cccc(S(C)(=O)=O)c2)cn1 + chlorine, ClCl → CN(C)c1cnc(CSc2cccc(S(=O)(=O)CCl)c2)cn1 + hydrogen chloride, Cl	chlorination of a saturated carbon	-22.1	-21.1	15.4
CN(C)c1cnc(CSc2cccc(S(C)(=O)=O)c2)cn1 + methane, C → CSc1cccc(S(C)(=O)=O)c1 + Cc1cnc(N(C)C)cn1	exchange of groups with methane	6.9	2.2	-1.6
CN(C)c1cnc(CSc2cccc(S(C)(=O)=O)c2)cn1 + chlorine, ClCl → CN(CCl)c1cnc(CSc2cccc(S(C)(=O)=O)c2)cn1 + hydrogen chloride, Cl	chlorination of a saturated carbon	-29.8	-28.8	21.1
CN(C)c1cnc(CSc2cccc(S(C)(=O)=O)c2)cn1 + nitric acid, O[N+](=O)[O-] → CN(C)c1cnc(CSc2ccc([N+](=O)[O-])c(S(C)(=O)=O)c2)cn1 + water, O	nitration of the aromatic ring with nitric acid	-20.9	-19.1	14.0
CN(C)c1cnc(CSc2cccc(S(C)(=O)=O)c2)cn1 + hydrogen peroxide, OO → CN(C)c1cnc(CS(=O)c2cccc(S(C)(=O)=O)c2)cn1 + water, O	oxidation of the sulfur atom with hydrogen peroxide	-51.5	-50.0	36.7